## Electron affinities of radicals (calculated, gas phase, 298.15 K, ±0.8 kcal/mol)

radical,anion,electron affinity (kcal/mol)
[CH2]C(=O)Nc1cnnnc1N=CC12CCNCSC1CCSC2,[CH2-]C(=O)Nc1cnnnc1N=CC12CCNCSC1CCSC2,60.3
CC(=O)[N]c1cnnnc1N=CC12CCNCSC1CCSC2,CC(=O)[N-]c1cnnnc1N=CC12CCNCSC1CCSC2,84.5